Calculated bond lengths and angles (isolated molecules, atoms numbered as in the SMILES, hydrogens last):

C=CC[C@@H](O)[C@H](O)CF:

bond,length (Å)
C1=C2,1.332
C2-C3,1.496
C3-C4,1.529
C4-O5,1.416
C4-C6,1.522
C6-O7,1.421
C6-C8,1.508
C8-F9,1.395

angle,value (degrees)
C1-C2-C3,124.3
C2-C3-C4,113.0
C3-C4-O5,110.9
C3-C4-C6,111.9
O5-C4-C6,110.1
C4-C6-O7,106.4
C4-C6-C8,111.4
O7-C6-C8,110.2
C6-C8-F9,108.1

COC(=O)[C@@]12CN[C@](C)([Si](C)(C)C)C[C@@H]1CCS2:

bond,length (Å)
C1-O2,1.431
O2-C3,1.341
C3=O4,1.206
C3-C5,1.520
C5-C6,1.544
C6-N7,1.449
N7-C8,1.477
C8-C9,1.531
C8-Si10,1.902
Si10-C11,1.866
Si10-C12,1.871
Si10-C13,1.872
C8-C14,1.535
C14-C15,1.533
C15-C16,1.528
C16-C17,1.530
C17-S18,1.823
C15-C5,1.535
S18-C5,1.836

angle,value (degrees)
C1-O2-C3,114.5
O2-C3-O4,123.2
O2-C3-C5,111.1
O4-C3-C5,125.7
C3-C5-C6,108.8
C3-C5-C15,110.8
C3-C5-S18,107.8
C6-C5-C15,113.8
C6-C5-S18,110.4
C15-C5-S18,105.0
C5-C6-N7,114.7
C6-N7-C8,113.7
N7-C8-C9,109.4
N7-C8-Si10,106.3

COC(=O)[C@@]12CN[C@](C)([Si](C)(C)C)C[C@H]1CCS2:

bond,length (Å)
C1-O2,1.432
O2-C3,1.344
C3=O4,1.206
C3-C5,1.522
C5-C6,1.530
C6-N7,1.456
N7-C8,1.480
C8-C9,1.529
C8-Si10,1.920
Si10-C11,1.865
Si10-C12,1.875
Si10-C13,1.877
C8-C14,1.549
C14-C15,1.521
C15-C16,1.520
C16-C17,1.533
C17-S18,1.837
C15-C5,1.529
S18-C5,1.825

angle,value (degrees)
C1-O2-C3,114.4
O2-C3-O4,122.6
O2-C3-C5,111.0
O4-C3-C5,126.3
C3-C5-C6,110.9
C3-C5-C15,113.7
C3-C5-S18,106.1
C6-C5-C15,107.3
C6-C5-S18,114.9
C15-C5-S18,103.9
C5-C6-N7,110.6
C6-N7-C8,116.3
N7-C8-C9,105.8
N7-C8-Si10,109.2

CCCC(=N)OCCO:

bond,length (Å)
C1-C2,1.521
C2-C3,1.529
C3-C4,1.500
C4=N5,1.274
C4-O6,1.338
O6-C7,1.441
C7-C8,1.522
C8-O9,1.406

angle,value (degrees)
C1-C2-C3,111.5
C2-C3-C4,112.0
C3-C4-N5,127.4
C3-C4-O6,110.9
N5-C4-O6,121.7
C4-O6-C7,118.3
O6-C7-C8,114.4
C7-C8-O9,114.1

O=S(=O)(c1ccccc1)[C@@H]1CCCCN1:

bond,length (Å)
O1=S2,1.435
S2=O3,1.437
S2-C4,1.762
C4:C5,1.391
C5:C6,1.390
C6:C7,1.391
C7:C8,1.392
C8:C9,1.389
S2-C10,1.795
C10-C11,1.520
C11-C12,1.527
C12-C13,1.524
C13-C14,1.519
C14-N15,1.463
C9:C4,1.392
N15-C10,1.447

angle,value (degrees)
O1-S2-O3,120.7
O1-S2-C4,108.1
O1-S2-C10,107.0
O3-S2-C4,108.3
O3-S2-C10,106.2
C4-S2-C10,105.6
S2-C4-C5,118.9
S2-C4-C9,119.6
C5-C4-C9,121.6
C4-C5-C6,119.0
C5-C6-C7,120.0
C6-C7-C8,120.5
C7-C8-C9,120.1
C8-C9-C4,118.9